## Bond lengths and angles, calculated (gas phase, atoms numbered as in the SMILES, hydrogens last)

### CS(=O)(=O)[C@]1(CCn2cnnc2)CCC[C@@]2(/C=N/O)CCN[C@H]21

bond	length (Å)
C1-S2	1.767
S2=O3	1.443
S2=O4	1.440
S2-C5	1.838
C5-C6	1.552
C6-C7	1.531
C7-N8	1.455
N8:C9	1.361
C9:N10	1.308
N10:N11	1.383
N11:C12	1.309
C5-C13	1.537
C13-C14	1.526
C14-C15	1.521
C15-C16	1.528
C16-C17	1.496
C17=N18	1.273
N18-O19	1.406
C16-C20	1.539
C20-C21	1.525
C21-N22	1.477
N22-C23	1.473
C23-C5	1.553
C12:N8	1.361
C23-C16	1.545
C1-H24	1.089
C1-H25	1.085
C1-H26	1.083
C6-H27	1.089
C6-H28	1.090
C7-H29	1.089
C7-H30	1.085
C9-H31	1.077
C12-H32	1.077
C13-H33	1.093
C13-H34	1.093
C14-H35	1.088
C14-H36	1.091
C15-H37	1.089
C15-H38	1.091
C17-H39	1.090
O19-H40	0.960
C20-H41	1.092
C20-H42	1.089
C21-H43	1.089
C21-H44	1.091
N22-H45	1.009
C23-H46	1.093

angle	value (degrees)
C1-S2-O3	107.6
C1-S2-O4	104.8
C1-S2-C5	112.1
O3-S2-O4	118.8
O3-S2-C5	107.3
O4-S2-C5	106.3
S2-C5-C6	103.2
S2-C5-C13	111.2
S2-C5-C23	112.0
C6-C5-C13	106.2
C6-C5-C23	112.0
C13-C5-C23	111.8
C5-C6-C7	120.6
C6-C7-N8	114.3

### CC/C=C\C(=O)OCC(N)=O

bond	length (Å)
C1-C2	1.530
C2-C3	1.495
C3=C4	1.339
C4-C5	1.474
C5=O6	1.205
C5-O7	1.356
O7-C8	1.430
C8-C9	1.513
C9-N10	1.350
C9=O11	1.215
C1-H12	1.088
C1-H13	1.090
C1-H14	1.088
C2-H15	1.091
C2-H16	1.085
C3-H17	1.085
C4-H18	1.080
C8-H19	1.088
C8-H20	1.088
N10-H21	1.003
N10-H22	1.001

angle	value (degrees)
C1-C2-C3	110.7
C2-C3-C4	128.0
C3-C4-C5	124.4
C4-C5-O6	127.5
C4-C5-O7	110.1
O6-C5-O7	122.3
C5-O7-C8	114.5
O7-C8-C9	110.4
C8-C9-N10	116.4
C8-C9-O11	119.4
N10-C9-O11	124.1

### C=C[C@H](OC(=O)CCOC)[N+](=O)[O-]

bond	length (Å)
C1=C2	1.329
C2-C3	1.493
C3-O4	1.386
O4-C5	1.368
C5=O6	1.197
C5-C7	1.500
C7-C8	1.509
C8-O9	1.409
O9-C10	1.410
C3-N11	1.535
N11=O12	1.219
N11-O13	1.213
C1-H14	1.079
C1-H15	1.079
C2-H16	1.081
C3-H17	1.088
C7-H18	1.087
C7-H19	1.092
C8-H20	1.095
C8-H21	1.094
C10-H22	1.086
C10-H23	1.094
C10-H24	1.093

angle	value (degrees)
C1-C2-C3	123.5
C2-C3-O4	111.2
C2-C3-N11	107.9
O4-C3-N11	109.3
C3-O4-C5	114.8
O4-C5-O6	122.7
O4-C5-C7	110.8
O6-C5-C7	126.5
C5-C7-C8	111.2
C7-C8-O9	107.2
C8-O9-C10	111.6
C3-N11-O12	114.6
C3-N11-O13	118.7
O12-N11-O13	126.7

### O=C(O)c1cccc2c1CC[C@H]2NC(=O)[C@@H]1NCCCS1

bond	length (Å)
O1=C2	1.206
C2-O3	1.349
C2-C4	1.485
C4:C5	1.399
C5:C6	1.387
C6:C7	1.393
C7:C8	1.386
C8:C9	1.396
C9-C10	1.512
C10-C11	1.536
C11-C12	1.537
C12-N13	1.444
N13-C14	1.348
C14=O15	1.221
C14-C16	1.547
C16-N17	1.448
N17-C18	1.463
C18-C19	1.520
C19-C20	1.520
C20-S21	1.811
C9:C4	1.397
S21-C16	1.811
C12-C8	1.508
O3-H22	0.966
C5-H23	1.080
C6-H24	1.080
C7-H25	1.083
C10-H26	1.092
C10-H27	1.086
C11-H28	1.088
C11-H29	1.092
C12-H30	1.092
N13-H31	1.009
C16-H32	1.093
N17-H33	1.013
C18-H34	1.089
C18-H35	1.099
C19-H36	1.090
C19-H37	1.092
C20-H38	1.089
C20-H39	1.092

angle	value (degrees)
O1-C2-O3	121.8
O1-C2-C4	124.5
O3-C2-C4	113.7
C2-C4-C5	116.2
C2-C4-C9	124.6
C5-C4-C9	119.2
C4-C5-C6	121.0
C5-C6-C7	120.0
C6-C7-C8	119.0
C7-C8-C9	121.8
C7-C8-C12	127.6
C9-C8-C12	110.6
C8-C9-C10	109.8
C8-C9-C4	119.0

### C[C@](c1cscn1)(n1cnc(N)n1)S(N)(=O)=O

bond	length (Å)
C1-C2	1.525
C2-C3	1.511
C3:C4	1.365
C4:S5	1.706
S5:C6	1.714
C6:N7	1.300
C2-N8	1.450
N8:C9	1.344
C9:N10	1.317
N10:C11	1.360
C11-N12	1.376
C11:N13	1.322
C2-S14	1.845
S14-N15	1.619
S14=O16	1.428
S14=O17	1.425
N7:C3	1.375
N13:N8	1.371
C1-H18	1.089
C1-H19	1.086
C1-H20	1.087
C4-H21	1.075
C6-H22	1.078
C9-H23	1.074
N12-H24	1.005
N12-H25	1.006
N15-H26	1.018
N15-H27	1.012

angle	value (degrees)
C1-C2-C3	111.8
C1-C2-N8	110.2
C1-C2-S14	105.4
C3-C2-N8	110.6
C3-C2-S14	110.6
N8-C2-S14	108.1
C2-C3-C4	124.3
C2-C3-N7	121.0
C4-C3-N7	114.8
C3-C4-S5	110.2
C4-S5-C6	89.3
S5-C6-N7	115.2
C6-N7-C3	110.6
C2-N8-C9	129.7

### N#CC/C(=N\O)C1CCC1

bond	length (Å)
N1#C2	1.156
C2-C3	1.461
C3-C4	1.512
C4=N5	1.277
N5-O6	1.407
C4-C7	1.488
C7-C8	1.555
C8-C9	1.544
C9-C10	1.544
C10-C7	1.540
C3-H11	1.090
C3-H12	1.091
O6-H13	0.959
C7-H14	1.092
C8-H15	1.086
C8-H16	1.090
C9-H17	1.087
C9-H18	1.089
C10-H19	1.087
C10-H20	1.088

angle	value (degrees)
N1-C2-C3	179.8
C2-C3-C4	113.4
C3-C4-N5	120.7
C3-C4-C7	120.7
N5-C4-C7	118.5
C4-N5-O6	110.9
C4-C7-C8	118.2
C4-C7-C10	119.9
C8-C7-C10	88.3
C7-C8-C9	87.6
C8-C9-C10	88.6
C9-C10-C7	88.1